Effects of one substituent (computed, isolated molecules, 298.15 K, machine-learned potential, ±2 kJ/mol)

**Bond dissociation enthalpy**

| substituent | molecule | product | bond dissociation enthalpy (kJ/mol) |
| --- | --- | --- | --- |
| H | C#CCCOC | C#CCCO[CH2] + [H] | 404 |
| carboxy | C#CCCOCC(=O)O | C#CCCO[CH]C(=O)O + [H] | 369 |
| isopropyl | C#CCCOCC(C)C | C#CCCO[CH]C(C)C + [H] | 401 |
| acetamido | C#CCCOCNC(C)=O | C#CCCO[CH]NC(C)=O + [H] | 400 |
| formyl | C#CCCOCC=O | C#CCCO[CH]C=O + [H] | 351 |
| methoxy | C#CCCOCOC | C#CCCO[CH]OC + [H] | 407 |
| dimethylamino | C#CCCOCN(C)C | C#CCCO[CH]N(C)C + [H] | 395 |

**Deprotonation enthalpy**

| substituent | molecule | product | deprotonation enthalpy (kJ/mol) |
| --- | --- | --- | --- |
| methylsulfonyl | CS(=O)(=O)c1ccc2nc(O)[nH]c2c1 | CS(=O)(=O)c1ccc2nc(O)[n-]c2c1 | 1364 |
| hydroxy | Oc1ccc2nc(O)[nH]c2c1 | Oc1ccc2nc(O)[n-]c2c1 | 1416 |
| cyclopropyl | Oc1nc2ccc(C3CC3)cc2[nH]1 | Oc1nc2ccc(C3CC3)cc2[n-]1 | 1417 |
| dimethylamino | CN(C)c1ccc2nc(O)[nH]c2c1 | CN(C)c1ccc2nc(O)[n-]c2c1 | 1419 |
| vinyl | C=Cc1ccc2nc(O)[nH]c2c1 | C=Cc1ccc2nc(O)[n-]c2c1 | 1404 |
| nitro | O=[N+]([O-])c1ccc2nc(O)[nH]c2c1 | O=[N+]([O-])c1ccc2nc(O)[n-]c2c1 | 1357 |
| carbamoyl | NC(=O)c1ccc2nc(O)[nH]c2c1 | NC(=O)c1ccc2nc(O)[n-]c2c1 | 1387 |
| ethyl | CCc1ccc2nc(O)[nH]c2c1 | CCc1ccc2nc(O)[n-]c2c1 | 1418 |
| fluoro | Oc1nc2ccc(F)cc2[nH]1 | Oc1nc2ccc(F)cc2[n-]1 | 1401 |
| methoxy | COc1ccc2nc(O)[nH]c2c1 | COc1ccc2nc(O)[n-]c2c1 | 1418 |
| acetamido | CC(=O)Nc1ccc2nc(O)[nH]c2c1 | CC(=O)Nc1ccc2nc(O)[n-]c2c1 | 1392 |
| aminomethyl | NCc1ccc2nc(O)[nH]c2c1 | NCc1ccc2nc(O)[n-]c2c1 | 1408 |

**Proton affinity**

| substituent | molecule | product | proton affinity (kJ/mol) |
| --- | --- | --- | --- |
| ethynyl | C#Cc1cnc(Cc2ccccc2)cn1 | C#Cc1cnc(Cc2ccccc2)c[nH+]1 | 912 |
| vinyl | C=Cc1cnc(Cc2ccccc2)cn1 | C=Cc1cnc(Cc2ccccc2)c[nH+]1 | 923 |
| acetamido | CC(=O)Nc1cnc(Cc2ccccc2)cn1 | CC(=O)Nc1cnc(Cc2ccccc2)c[nH+]1 | 943 |
| H | c1ccc(Cc2cnccn2)cc1 | c1ccc(Cc2c[nH+]ccn2)cc1 | 909 |
| acetoxy | CC(=O)Oc1cnc(Cc2ccccc2)cn1 | CC(=O)Oc1cnc(Cc2ccccc2)c[nH+]1 | 923 |
| mercapto | Sc1cnc(Cc2ccccc2)cn1 | Sc1cnc(Cc2ccccc2)c[nH+]1 | 903 |
| amino | Nc1cnc(Cc2ccccc2)cn1 | Nc1cnc(Cc2ccccc2)c[nH+]1 | 928 |
| carboxy | O=C(O)c1cnc(Cc2ccccc2)cn1 | O=C(O)c1cnc(Cc2ccccc2)c[nH+]1 | 899 |
| cyclopropyl | c1ccc(Cc2cnc(C3CC3)cn2)cc1 | c1ccc(Cc2c[nH+]c(C3CC3)cn2)cc1 | 931 |
| methyl | Cc1cnc(Cc2ccccc2)cn1 | Cc1cnc(Cc2ccccc2)c[nH+]1 | 925 |
| methoxy | COc1cnc(Cc2ccccc2)cn1 | COc1cnc(Cc2ccccc2)c[nH+]1 | 913 |
| methoxycarbonyl | COC(=O)c1cnc(Cc2ccccc2)cn1 | COC(=O)c1cnc(Cc2ccccc2)c[nH+]1 | 925 |